Conformers (computed, gas phase, atoms numbered as in the SMILES, hydrogens last, ±0.1 kcal/mol):

C(#C[C@@H]1CC[C@H]2CNCC[C@@H]21)[C@@H]1CCCO1

| conformer | shape | energy above the lowest (kcal/mol) |
| --- | --- | --- |
| 1 | differs in other angles | 0.00 |
| 2 | differs in other angles | 0.54 |
| 3 | differs in other angles | 0.76 |

C(#C[C@@H]1CC[C@@H]2NCN[C@@H]2N1)[C@H]1CCc2scnc2C1

| conformer | shape | energy above the lowest (kcal/mol) |
| --- | --- | --- |
| 1 | C2 on C3 equatorial; N7 on C6 axial; N9 on C10 equatorial | 0.00 |
| 2 | C2 on C3 equatorial; N7 on C6 axial; N9 on C10 equatorial | 2.40 |
| 3 | differs in other angles | 4.04 |
| 4 | differs in other angles | 4.10 |
| 5 | differs in other angles | 5.12 |

C(#C[C@@H]1CC[C@@H]2NCN[C@H]2N1)[C@H]1CCc2scnc2C1

| conformer | shape | energy above the lowest (kcal/mol) |
| --- | --- | --- |
| 1 | differs in other angles | 0.00 |
| 2 | differs in other angles | 0.65 |
| 3 | differs in other angles | 2.11 |
| 4 | differs in other angles | 2.18 |
| 5 | differs in other angles | 4.22 |